Calculated tautomers (isolated molecules, 298.15 K, ±0.4 to 1 kcal/mol)

tautomer A	tautomer B	ΔH (A to B) (kcal/mol)	ΔG (A to B) (kcal/mol)	B at equilibrium (%)
NC(CC=O)C[N+](=O)[O-]	NC(C=CO)C[N+](=O)[O-]	4.2	4.9	<1
NC(CC=O)C[N+](=O)[O-]	NC(C=CO)C=[N+]([O-])O	17.2	17.7	<1
NC(CC=O)C[N+](=O)[O-]	NC(C=[N+]([O-])O)CC=O	11.3	11.3	<1
CC(=O)NC1=CCC1	CC(O)=NC1=CCC1	11.3	11.9	<1
CC(=O)NC1=CCC1	C=C(O)NC1=CCC1	22.6	22.9	<1
CS(=O)(=O)COC(=S)CCF	CS(=O)(=O)COC(S)=CCF	12.9	12.7	<1
CC1CC(=O)N(C2CC2)C1	CC1C=C(O)N(C2CC2)C1	26.4	26.7	<1
CCNC(=O)Cc1ccccc1	CCNC(O)=Cc1ccccc1	21.4	21.8	<1
CCNC(=O)Cc1ccccc1	CCN=C(O)Cc1ccccc1	14.2	15.1	<1
N#Cc1ccc(C(O)CC(=O)CC(F)F)cc1	N#Cc1ccc(C(O)CC(O)=CC(F)F)cc1	9.7	9.8	<1
N#Cc1ccc(C(O)CC(=O)CC(F)F)cc1	N#Cc1ccc(C(O)C=C(O)CC(F)F)cc1	8.8	9.0	<1
CC(C)(C)CNC(=O)C(N)S	CC(C)(C)CNC(O)C(=N)S	18.5	18.7	<1
CC(C)(C)CNC(=O)C(N)S	CC(C)(C)CNC(O)C(N)=S	8.7	9.5	<1
CC(C)(C)CNC(=O)C(N)S	CC(C)(C)CN=C(O)C(N)S	13.8	13.8	<1
CC(C)(C)CNC(=O)C(N)S	CC(C)(C)CNC(O)=C(N)S	18.7	19.1	<1
C=CC1CCN(C)C(=O)C1	C=CC1C=C(O)N(C)CC1	23.3	23.4	<1
CC(=O)NC=CC[N+](=O)[O-]	CC(=O)N=CCC[N+](=O)[O-]	7.1	6.9	<1
CC(=O)NC=CC[N+](=O)[O-]	CC(O)=NC=CC[N+](=O)[O-]	13.8	13.3	<1
CC(=O)NC=CC[N+](=O)[O-]	C=C(O)N=CCC=[N+]([O-])O	35.2	35.4	<1
CC(=O)NC=CC[N+](=O)[O-]	CC(=O)N=CCC=[N+]([O-])O	20.2	19.7	<1
C[Si](C)(C)C(N)C(=O)O	C[Si](C)(C)C(N)=C(O)O	19.2	18.8	<1
C[Si](C)(C)C(N)C(=O)O	C[Si](C)(C)C(=N)C(O)O	22.1	21.6	<1
CCC[Si](C)(C)c1nc2cc(Nc3cnc(OC)cn3)nnc2o1	CCC[Si](C)(C)c1nc2cc(=Nc3cnc(OC)cn3)[nH]nc2o1	2.5	2.9	<1
CCC[Si](C)(C)c1nc2cc(Nc3cnc(OC)cn3)nnc2o1	CCC[Si](C)(C)c1nc2cc(N=c3cnc(OC)c[nH]3)nnc2o1	7.7	8.1	<1
COC(=O)COc1cccc(C(F)(F)F)c1	COC(O)=COc1cccc(C(F)(F)F)c1	24.3	24.5	<1